Calculated effects of one substituent (isolated molecules, 298.15 K, from a machine-learned potential, ±0.017 eV):

**Bond dissociation enthalpy**

substituent: molecule; product; bond dissociation enthalpy (eV)
phenyl: CS(=O)(=O)C1CN(c2ccccc2)CCO1; CS(=O)(=O)C1CN(c2ccccc2)[CH]CO1 + [H]; 3.978
vinyl: C=CN1CCOC(S(C)(=O)=O)C1; C=CN1[CH]COC(S(C)(=O)=O)C1 + [H]; 3.990
isopropyl: CC(C)N1CCOC(S(C)(=O)=O)C1; CC(C)N1[CH]COC(S(C)(=O)=O)C1 + [H]; 4.017
acetyl: CC(=O)N1CCOC(S(C)(=O)=O)C1; CC(=O)N1[CH]COC(S(C)(=O)=O)C1 + [H]; 4.032
dimethylamino: CN(C)N1CCOC(S(C)(=O)=O)C1; CN(C)N1[CH]COC(S(C)(=O)=O)C1 + [H]; 4.038
H: CS(=O)(=O)C1CNCCO1; CS(=O)(=O)C1CN[CH]CO1 + [H]; 4.049
methyl: CN1CCOC(S(C)(=O)=O)C1; CN1[CH]COC(S(C)(=O)=O)C1 + [H]; 4.051
ethyl: CCN1CCOC(S(C)(=O)=O)C1; CCN1[CH]COC(S(C)(=O)=O)C1 + [H]; 4.055
benzyl: CS(=O)(=O)C1CN(Cc2ccccc2)CCO1; CS(=O)(=O)C1CN(Cc2ccccc2)[CH]CO1 + [H]; 4.055
hydroxymethyl: CS(=O)(=O)C1CN(CO)CCO1; CS(=O)(=O)C1CN(CO)[CH]CO1 + [H]; 4.056
aminomethyl: CS(=O)(=O)C1CN(CN)CCO1; CS(=O)(=O)C1CN(CN)[CH]CO1 + [H]; 4.062
cyclopropyl: CS(=O)(=O)C1CN(C2CC2)CCO1; CS(=O)(=O)C1CN(C2CC2)[CH]CO1 + [H]; 4.072
methylthio: CSN1CCOC(S(C)(=O)=O)C1; CSN1[CH]COC(S(C)(=O)=O)C1 + [H]; 4.084
carbamoyl: CS(=O)(=O)C1CN(C(N)=O)CCO1; CS(=O)(=O)C1CN(C(N)=O)[CH]CO1 + [H]; 4.084
ethynyl: C#CN1CCOC(S(C)(=O)=O)C1; C#CN1[CH]COC(S(C)(=O)=O)C1 + [H]; 4.099
amino: CS(=O)(=O)C1CN(N)CCO1; CS(=O)(=O)C1CN(N)[CH]CO1 + [H]; 4.112
nitro: CS(=O)(=O)C1CN([N+](=O)[O-])CCO1; CS(=O)(=O)C1CN([N+](=O)[O-])[CH]CO1 + [H]; 4.114
methoxycarbonyl: COC(=O)N1CCOC(S(C)(=O)=O)C1; COC(=O)N1[CH]COC(S(C)(=O)=O)C1 + [H]; 4.122
mercapto: CS(=O)(=O)C1CN(S)CCO1; CS(=O)(=O)C1CN(S)[CH]CO1 + [H]; 4.126
formyl: CS(=O)(=O)C1CN(C=O)CCO1; CS(=O)(=O)C1CN(C=O)[CH]CO1 + [H]; 4.127
acetamido: CC(=O)NN1CCOC(S(C)(=O)=O)C1; CC(=O)NN1[CH]COC(S(C)(=O)=O)C1 + [H]; 4.152
carboxy: CS(=O)(=O)C1CN(C(=O)O)CCO1; CS(=O)(=O)C1CN(C(=O)O)[CH]CO1 + [H]; 4.156
methoxy: CON1CCOC(S(C)(=O)=O)C1; CON1[CH]COC(S(C)(=O)=O)C1 + [H]; 4.179
cyano: CS(=O)(=O)C1CN(C#N)CCO1; CS(=O)(=O)C1CN(C#N)[CH]CO1 + [H]; 4.186
hydroxy: CS(=O)(=O)C1CN(O)CCO1; CS(=O)(=O)C1CN(O)[CH]CO1 + [H]; 4.189
trifluoromethyl: CS(=O)(=O)C1CN(C(F)(F)F)CCO1; CS(=O)(=O)C1CN(C(F)(F)F)[CH]CO1 + [H]; 4.196
acetoxy: CC(=O)ON1CCOC(S(C)(=O)=O)C1; CC(=O)ON1[CH]COC(S(C)(=O)=O)C1 + [H]; 4.235

dihydroxyboryl: OCCCCB(O)O; OCC[CH]CB(O)O + [H]; 4.135
dimethylphosphino: CP(C)CCCCO; CP(C)C[CH]CCO + [H]; 4.179
2-oxopropyl: CC(=O)CCCCCO; CC(=O)CC[CH]CCO + [H]; 4.182
formyl: O=CCCCCO; O=CC[CH]CCO + [H]; 4.196
methylthio: CSCCCCO; CSC[CH]CCO + [H]; 4.203
propargyl: C#CCCCCCO; C#CCC[CH]CCO + [H]; 4.206
chloro: OCCCCCl; OCC[CH]CCl + [H]; 4.216
chloromethyl: OCCCCCCl; OCC[CH]CCCl + [H]; 4.228
mercapto: OCCCCS; OCC[CH]CS + [H]; 4.237
amino: NCCCCO; NC[CH]CCO + [H]; 4.259
acetoxy: CC(=O)OCCCCO; CC(=O)OC[CH]CCO + [H]; 4.261
acetyl: CC(=O)CCCCO; CC(=O)C[CH]CCO + [H]; 4.266
H: 1-butanol (CCCCO); C[CH]CCO + [H]; 4.268
cyanomethyl: N#CCCCCCO; N#CCC[CH]CCO + [H]; 4.270
allyl: C=CCCCCCO; C=CCC[CH]CCO + [H]; 4.270
methoxy: COCCCCO; COC[CH]CCO + [H]; 4.277
carbamoyl: NC(=O)CCCCO; NC(=O)C[CH]CCO + [H]; 4.283
vinyl: C=CCCCCO; C=CC[CH]CCO + [H]; 4.292
trifluoromethyl: OCCCCC(F)(F)F; OCC[CH]CC(F)(F)F + [H]; 4.312

**Proton affinity**

substituent: molecule; product; proton affinity (eV)
cyano: N#CCOCO; N#CC[OH+]CO; 7.598
trifluoromethyl: OCOCC(F)(F)F; OC[OH+]CC(F)(F)F; 7.781
fluoro: OCOCF; OC[OH+]CF; 7.790
bromo: OCOCBr; OC[OH+]CBr; 7.832
chloro: OCOCCl; OC[OH+]CCl; 7.832
methylsulfonyl: CS(=O)(=O)COCO; CS(=O)(=O)C[OH+]CO; 7.971
hydroxy: OCOCO; OC[OH+]CO; 8.156
4-nitrophenyl: O=[N+]([O-])c1ccc(COCO)cc1; O=[N+]([O-])c1ccc(C[OH+]CO)cc1; 8.157
mercapto: OCOCS; OC[OH+]CS; 8.165
H: COCO; C[OH+]CO; 8.170
ethynyl: C#CCOCO; C#CC[OH+]CO; 8.181
acetoxy: CC(=O)OCOCO; CC(=O)OC[OH+]CO; 8.239
methoxy: COCOCO; COC[OH+]CO; 8.267
formyl: O=CCOCO; O=CC[OH+]CO; 8.323
methylthio: CSCOCO; CSC[OH+]CO; 8.327
carboxy: O=C(O)COCO; O=C(O)C[OH+]CO; 8.331
methyl: CCOCO; CC[OH+]CO; 8.341
vinyl: C=CCOCO; C=CC[OH+]CO; 8.389
ethyl: CCCOCO; CCC[OH+]CO; 8.414
isopropyl: CC(C)COCO; CC(C)C[OH+]CO; 8.456
tert-butyl: CC(C)(C)COCO; CC(C)(C)C[OH+]CO; 8.480
methoxycarbonyl: COC(=O)COCO; COC(=O)C[OH+]CO; 8.520
phenyl: OCOCc1ccccc1; OC[OH+]Cc1ccccc1; 8.531
cyclopropyl: OCOCC1CC1; OC[OH+]CC1CC1; 8.538
hydroxymethyl: OCCOCO; OCC[OH+]CO; 8.547
acetyl: CC(=O)COCO; CC(=O)C[OH+]CO; 8.570
benzyl: OCOCCc1ccccc1; OC[OH+]CCc1ccccc1; 8.710